Bonds broken and formed, calculated (gas phase, 298.15 K, bond dissociation enthalpies in kJ/mol, from a machine-learned potential, ±2 kJ/mol)

CC(=O)Nc1cc(=O)cco1 + hydrogen, [H][H] -> Nc1cc(=O)cco1 + acetaldehyde, CC=O: ΔH 15 kJ/mol
  broken: N-C in CC(=O)Nc1cc(=O)cco1 333, H-H in hydrogen, [H][H] 435
  formed: N-H in Nc1cc(=O)cco1 380, C-H in acetaldehyde, CC=O 373